Proton affinities (computed, gas phase, 298.15 K, ±3 kJ/mol)

O=C1CCC(C(=O)O)CC1S:

ion formed: atom, proton affinity (kJ/mol)
O=C(O)C1CCC(=[OH+])C(S)C1: O, 860
O=C1CCC(C(O)=[OH+])CC1S: O, 788

[N-]=[N+]=NC(=O)c1ccc(-c2ccccc2)cc1:

[N-]=[N+]=NC(=[OH+])c1ccc(-c2ccccc2)cc1: O, 854

N#CCCPO:

N#CCC[PH2+]O: P, 872
[NH+]#CCCPO: N, 803
N#CCCP[OH2+]: O, 782

NC(=O)c1cc2ccc([N+](=O)[O-])cc2o1:

NC(=[OH+])c1cc2ccc([N+](=O)[O-])cc2o1: O, 853

C=CC(CC(C)=O)C(=O)NCC(C)(C)C:

C=CC(CC(C)=O)C(=[OH+])NCC(C)(C)C: O, 952

C#CCC=CC(=O)OC:

C#CCC=CC(=[OH+])OC: O, 847
C#CCC=CC(=O)[OH+]C: O, 762

C=Cc1ccc(C(=O)c2nc3c(o2)CC3)[nH]1:

C=Cc1ccc(C(=[OH+])c2nc3c(o2)CC3)[nH]1: O, 941
C=Cc1ccc(C(=O)c2[nH+]c3c(o2)CC3)[nH]1: N, 933